# Reaction enthalpies from bond strengths, calculated (gas phase, 298.15 K, bond dissociation enthalpies in kJ/mol, machine-learned potential, ±3 kJ/mol)

O=C(O)c1cccc2ccc(S)cc12 + hydrogen fluoride (F) → Fc1cccc2ccc(S)cc12 + formic acid (O=CO): ΔH 69.0 kJ/mol
  broken: C-C in O=C(O)c1cccc2ccc(S)cc12 440.2, F-H in hydrogen fluoride (F) 570.3
  formed: C-F in Fc1cccc2ccc(S)cc12 529.9, C-H in formic acid (O=CO) 411.6

O=Cc1ccc2cccc(C(=O)O)c2c1 + hydrogen fluoride (F) → O=Cc1ccc2cccc(F)c2c1 + formic acid (O=CO): ΔH 67.5 kJ/mol
  broken: C-C in O=Cc1ccc2cccc(C(=O)O)c2c1 438.3, F-H in hydrogen fluoride (F) 570.3
  formed: C-F in O=Cc1ccc2cccc(F)c2c1 529.5, C-H in formic acid (O=CO) 411.6